Conformers (computed, gas phase, atoms numbered as in the SMILES, hydrogens last, ±0.4 kJ/mol)

CS[C@H](c1cccc(C)c1)c1cccc(C(C)=O)c1C(C)=O

conformer: shape, relative energy (kJ/mol)
1: C1-S2-C3-C4 -172°; S2-C3-C4-C5 -111°; S2-C3-C11-C12 43°; C14-C15-C16-C17 -4°; C15-C19-C20-C21 90°, 0.00
2: C1-S2-C3-C4 -172°; S2-C3-C4-C5 66°; S2-C3-C11-C12 43°; C14-C15-C16-C17 -6°; C15-C19-C20-C21 91°, 0.20
3: C1-S2-C3-C4 47°; S2-C3-C4-C5 -95°; S2-C3-C11-C12 13°; C14-C15-C16-C17 12°; C15-C19-C20-C21 70°, 2.33
4: C1-S2-C3-C4 -176°; S2-C3-C4-C5 154°; S2-C3-C11-C12 57°; C14-C15-C16-C17 -2°; C15-C19-C20-C21 -80°, 3.80
5: C1-S2-C3-C4 -166°; S2-C3-C4-C5 99°; S2-C3-C11-C12 14°; C14-C15-C16-C17 -129°; C15-C19-C20-C21 62°, 8.38

CS[C@H](c1cccnc1)[C@H]1CSC[C@H]1N

1: C1-S2-C3-C4 -62°; S2-C3-C4-C5 -59°; S2-C3-C10-C11 175°; C13-C14-N15-H30 -81°, 0.00
2: C1-S2-C3-C4 -56°; S2-C3-C4-C5 -59°; S2-C3-C10-C11 -176°; C13-C14-N15-H30 60°, 1.64
3: C1-S2-C3-C4 59°; S2-C3-C4-C5 84°; S2-C3-C10-C11 -179°; C13-C14-N15-H30 36°, 6.09
4: C1-S2-C3-C4 59°; S2-C3-C4-C5 -93°; S2-C3-C10-C11 -178°; C13-C14-N15-H30 -81°, 6.92

CS[C@H](c1cccnc1)N(C(=O)O)c1cc(F)ns1

1: C1-S2-C3-C4 -173°; S2-C3-C4-C5 27°; S2-C3-N10-C11 -110°; C3-N10-C11-O12 0°; N10-C11-O13-H28 179°, 0.00
2: C1-S2-C3-C4 -87°; S2-C3-C4-C5 -170°; S2-C3-N10-C11 -105°; C3-N10-C11-O12 179°; N10-C11-O13-H28 -179°, 1.65
3: C1-S2-C3-C4 -164°; S2-C3-C4-C5 24°; S2-C3-N10-C11 61°; C3-N10-C11-O12 -169°; N10-C11-O13-H28 -178°, 4.21
4: C1-S2-C3-C4 -174°; S2-C3-C4-C5 15°; S2-C3-N10-C11 -113°; C3-N10-C11-O12 173°; N10-C11-O13-H28 -179°, 6.69
5: C1-S2-C3-C4 65°; S2-C3-C4-C5 13°; S2-C3-N10-C11 -85°; C3-N10-C11-O12 173°; N10-C11-O13-H28 -180°, 7.58

CS[C@H](c1cncnc1)c1c(S(=O)(=O)[C@H](C)O)noc1NO

1: C1-S2-C3-C4 -178°; S2-C3-C4-C5 101°; S2-C3-C10-C11 -145°; C10-C11-S12-O13 -25°; C11-S12-C15-C16 52°, 0.00
2: C1-S2-C3-C4 -48°; S2-C3-C4-C5 116°; S2-C3-C10-C11 -141°; C10-C11-S12-O13 -66°; C11-S12-C15-C16 177°; hydrogen bond O17-H···N18 2.09 Å, 3.28
3: C1-S2-C3-C4 -176°; S2-C3-C4-C5 -79°; S2-C3-C10-C11 -148°; C10-C11-S12-O13 -161°; C11-S12-C15-C16 -176°, 8.72
4: C1-S2-C3-C4 76°; S2-C3-C4-C5 179°; S2-C3-C10-C11 -75°; C10-C11-S12-O13 -158°; C11-S12-C15-C16 -175°, 12.70

CS[C@H](c1cnnc2c1C[C@H](F)CC2)S(C)(=O)=O

1: C1-S2-C3-C4 -157°; S2-C3-C4-C5 -37°; S2-C3-S15-C16 62°, 0.00
2: C1-S2-C3-C4 -157°; S2-C3-C4-C5 -38°; S2-C3-S15-C16 62°, 3.67
3: C1-S2-C3-C4 -55°; S2-C3-C4-C5 -36°; S2-C3-S15-C16 66°, 9.13
4: C1-S2-C3-C4 53°; S2-C3-C4-C5 -90°; S2-C3-S15-C16 -61°, 9.39
5: C1-S2-C3-C4 -72°; S2-C3-C4-C5 -39°; S2-C3-S15-C16 -63°, 10.06

CS[C@H](c1cnnc2c1C[C@@H](F)CC2)S(C)(=O)=O

1: C1-S2-C3-C4 -157°; S2-C3-C4-C5 -37°; S2-C3-S15-C16 63°, 0.00
2: C1-S2-C3-C4 52°; S2-C3-C4-C5 -91°; S2-C3-S15-C16 -61°, 3.83
3: C1-S2-C3-C4 -73°; S2-C3-C4-C5 -41°; S2-C3-S15-C16 -64°, 9.39
4: C1-S2-C3-C4 -56°; S2-C3-C4-C5 -36°; S2-C3-S15-C16 65°, 10.17